# Computed electron affinities of radicals (isolated molecules, 298.15 K, machine-learned potential, ±0.5 kcal/mol)

radical	anion	electron affinity (kcal/mol)
[C]#Cc1cccc(C=C)n1	[C-]#Cc1cccc(C=C)n1	78.2
[C]#Cc1cccc(C=O)n1	[C-]#Cc1cccc(C=O)n1	85.1